**Computed bond dissociation enthalpies (gas phase, 298.15 K, from a machine-learned potential, ±0.5 kcal/mol)**

**CC(C)CNC(=O)C(N)CO**

| bond | radicals formed | bond dissociation enthalpy (kcal/mol) |
| --- | --- | --- |
| C-C | [CH3] (methyl radical) + C[CH]CNC(=O)C(N)CO | 89.6 |
| C-C | C[CH]C (isopropyl radical) + [CH2]NC(=O)C(N)CO | 81.9 |
| C-N | [CH2]C(C)C + [NH]C(=O)C(N)CO | 100.2 |
| C-N | CC(C)C[NH] + NC([C]=O)CO | 100.2 |
| C-C | CC(C)CN[C]=O + N[CH]CO | 85.2 |
| C-N | CC(C)CNC(=O)[CH]CO + [NH2] (amino radical) | 85.0 |
| C-C | CC(C)CNC(=O)[CH]N + [CH2]O | 78.5 |
| C-O | [CH2]C(N)C(=O)NCC(C)C + [OH] (hydroxyl radical) | 97.7 |
| C-H | [CH2]C(C)CNC(=O)C(N)CO + [H] (hydrogen atom) | 101.9 |
| C-H | C[C](C)CNC(=O)C(N)CO + [H] (hydrogen atom) | 97.8 |
| C-H | CC(C)[CH]NC(=O)C(N)CO + [H] (hydrogen atom) | 93.7 |
| N-H | CC(C)C[N]C(=O)C(N)CO + [H] (hydrogen atom) | 109.8 |
| C-H | CC(C)CNC(=O)[C](N)CO + [H] (hydrogen atom) | 85.0 |
| N-H | CC(C)CNC(=O)C([NH])CO + [H] (hydrogen atom) | 101.9 |
| C-H | CC(C)CNC(=O)C(N)[CH]O + [H] (hydrogen atom) | 93.1 |
| O-H | CC(C)CNC(=O)C(N)C[O] + [H] (hydrogen atom) | 107.5 |

**CC(C)C1CC(C(C)C)C(=O)O1**

| bond | radicals formed | bond dissociation enthalpy (kcal/mol) |
| --- | --- | --- |
| C-C | [CH3] (methyl radical) + C[CH]C1CC(C(C)C)C(=O)O1 | 89.7 |
| C-C | C[CH]C (isopropyl radical) + CC(C)C1C[CH]OC1=O | 88.5 |
| C-C | CC(C)C1C[CH]C(=O)O1 + C[CH]C (isopropyl radical) | 83.4 |
| C-C | C[CH]C1CC(C(C)C)OC1=O + [CH3] (methyl radical) | 88.4 |
| C-H | [CH2]C(C)C1CC(C(C)C)C(=O)O1 + [H] (hydrogen atom) | 102.0 |
| C-H | C[C](C)C1CC(C(C)C)C(=O)O1 + [H] (hydrogen atom) | 97.9 |
| C-H | CC(C)[C]1CC(C(C)C)C(=O)O1 + [H] (hydrogen atom) | 96.4 |
| C-H | CC(C)C1[CH]C(C(C)C)C(=O)O1 + [H] (hydrogen atom) | 98.7 |
| C-H | CC(C)[C]1CC(C(C)C)OC1=O + [H] (hydrogen atom) | 91.6 |
| C-H | C[C](C)C1CC(C(C)C)OC1=O + [H] (hydrogen atom) | 97.0 |
| C-H | [CH2]C(C)C1CC(C(C)C)OC1=O + [H] (hydrogen atom) | 101.3 |

**CC(=O)NC1CCC(C(C)=O)C1**

| bond | radicals formed | bond dissociation enthalpy (kcal/mol) |
| --- | --- | --- |
| C-C | [CH3] (methyl radical) + CC(=O)C1CCC(N[C]=O)C1 | 88.4 |
| C-N | C[C]=O (acetyl radical) + CC(=O)C1CCC([NH])C1 | 99.4 |
| C-N | CC([NH])=O + CC(=O)C1C[CH]CC1 | 97.4 |
| C-C | CC(=O)NC1C[CH]CC1 + C[C]=O (acetyl radical) | 83.7 |
| C-C | CC(=O)NC1CCC([C]=O)C1 + [CH3] (methyl radical) | 86.4 |
| C-H | [CH2]C(=O)NC1CCC(C(C)=O)C1 + [H] (hydrogen atom) | 98.3 |
| N-H | CC(=O)[N]C1CCC(C(C)=O)C1 + [H] (hydrogen atom) | 110.1 |
| C-H | CC(=O)N[C]1CCC(C(C)=O)C1 + [H] (hydrogen atom) | 96.0 |
| C-H | CC(=O)NC1[CH]CC(C(C)=O)C1 + [H] (hydrogen atom) | 99.0 |
| C-H | CC(=O)NC1C[CH]C(C(C)=O)C1 + [H] (hydrogen atom) | 96.7 |
| C-H | CC(=O)NC1CC[C](C(C)=O)C1 + [H] (hydrogen atom) | 90.0 |
| C-H | [CH2]C(=O)C1CCC(NC(C)=O)C1 + [H] (hydrogen atom) | 96.4 |
| C-H | CC(=O)NC1[CH]C(C(C)=O)CC1 + [H] (hydrogen atom) | 100.2 |

**O=C(O)CC(O)CBr**

| bond | radicals formed | bond dissociation enthalpy (kcal/mol) |
| --- | --- | --- |
| C-O | O=[C]CC(O)CBr + [OH] (hydroxyl radical) | 110.6 |
| C-C | O=[C]O + [CH2]C(O)CBr | 94.1 |
| C-C | [CH2]C(=O)O + O[CH]CBr | 80.7 |
| C-O | O=C(O)C[CH]CBr + [OH] (hydroxyl radical) | 94.5 |
| C-C | O=C(O)C[CH]O + [CH2]Br | 86.5 |
| C-Br | [CH2]C(O)CC(=O)O + [Br] (bromine atom) | 71.6 |
| O-H | [O]C(=O)CC(O)CBr + [H] (hydrogen atom) | 111.6 |
| C-H | O=C(O)[CH]C(O)CBr + [H] (hydrogen atom) | 96.6 |
| C-H | O=C(O)C[C](O)CBr + [H] (hydrogen atom) | 89.0 |
| O-H | [O]C(CBr)CC(=O)O + [H] (hydrogen atom) | 109.2 |
| C-H | O=C(O)CC(O)[CH]Br + [H] (hydrogen atom) | 100.1 |